Conformers, computed (isolated molecules, atoms numbered as in the SMILES, hydrogens last, machine-learned potential, ±0.1 kcal/mol):

CC[C@]1(C)S[C@H](/C=C/c2nnsn2)[C@](OC(C)=O)(C(C)=O)S1

{"conformer": "1", "shape": "C1-C2-C3-C4 58°; S5-C6-C7-C8 -6°; C7-C8-C9-N10 -178°; C6-C14-O15-C16 -170°; C14-O15-C16-C17 -178°", "energy_above_the_lowest_kcal_per_mol": 0.00}
{"conformer": "2", "shape": "C1-C2-C3-C4 60°; S5-C6-C7-C8 1°; C7-C8-C9-N10 -3°; C6-C14-O15-C16 -179°; C14-O15-C16-C17 173°", "energy_above_the_lowest_kcal_per_mol": 0.19}
{"conformer": "3", "shape": "C1-C2-C3-C4 177°; S5-C6-C7-C8 126°; C7-C8-C9-N10 3°; C6-C14-O15-C16 -179°; C14-O15-C16-C17 173°", "energy_above_the_lowest_kcal_per_mol": 0.21}
{"conformer": "4", "shape": "C1-C2-C3-C4 61°; S5-C6-C7-C8 126°; C7-C8-C9-N10 -177°; C6-C14-O15-C16 -179°; C14-O15-C16-C17 173°", "energy_above_the_lowest_kcal_per_mol": 0.41}
{"conformer": "5", "shape": "C1-C2-C3-C4 -62°; S5-C6-C7-C8 114°; C7-C8-C9-N10 4°; C6-C14-O15-C16 -174°; C14-O15-C16-C17 -171°", "energy_above_the_lowest_kcal_per_mol": 1.20}

CC[C@]1(C)S[C@H](/C=C/c2nnsn2)[C@@](OC(C)=O)(C(C)=O)S1

{"conformer": "1", "shape": "C1-C2-C3-C4 61°; S5-C6-C7-C8 110°; C7-C8-C9-N10 -178°; C6-C14-O15-C16 171°; C14-O15-C16-C17 -180°", "energy_above_the_lowest_kcal_per_mol": 0.00}
{"conformer": "2", "shape": "C1-C2-C3-C4 59°; S5-C6-C7-C8 117°; C7-C8-C9-N10 -180°; C6-C14-O15-C16 67°; C14-O15-C16-C17 -174°", "energy_above_the_lowest_kcal_per_mol": 0.34}
{"conformer": "3", "shape": "C1-C2-C3-C4 -180°; S5-C6-C7-C8 130°; C7-C8-C9-N10 -1°; C6-C14-O15-C16 89°; C14-O15-C16-C17 -173°", "energy_above_the_lowest_kcal_per_mol": 0.39}
{"conformer": "4", "shape": "C1-C2-C3-C4 56°; S5-C6-C7-C8 99°; C7-C8-C9-N10 1°; C6-C14-O15-C16 174°; C14-O15-C16-C17 -178°", "energy_above_the_lowest_kcal_per_mol": 0.70}
{"conformer": "5", "shape": "C1-C2-C3-C4 -55°; S5-C6-C7-C8 126°; C7-C8-C9-N10 -1°; C6-C14-O15-C16 88°; C14-O15-C16-C17 -173°", "energy_above_the_lowest_kcal_per_mol": 0.90}

CC[C@]1(C)S[C@H](/C=C\c2nnsn2)[C@](OC(C)=O)(C(C)=O)S1

{"conformer": "1", "shape": "C1-C2-C3-C4 178°; S5-C6-C7-C8 113°; C7-C8-C9-N10 -174°; C6-C14-O15-C16 -174°; C14-O15-C16-C17 -172°", "energy_above_the_lowest_kcal_per_mol": 0.00}
{"conformer": "2", "shape": "C1-C2-C3-C4 56°; S5-C6-C7-C8 85°; C7-C8-C9-N10 -7°; C6-C14-O15-C16 -70°; C14-O15-C16-C17 172°", "energy_above_the_lowest_kcal_per_mol": 1.73}
{"conformer": "3", "shape": "C1-C2-C3-C4 60°; S5-C6-C7-C8 123°; C7-C8-C9-N10 16°; C6-C14-O15-C16 -77°; C14-O15-C16-C17 175°", "energy_above_the_lowest_kcal_per_mol": 1.76}
{"conformer": "4", "shape": "C1-C2-C3-C4 -58°; S5-C6-C7-C8 121°; C7-C8-C9-N10 23°; C6-C14-O15-C16 -78°; C14-O15-C16-C17 175°", "energy_above_the_lowest_kcal_per_mol": 2.21}
{"conformer": "5", "shape": "C1-C2-C3-C4 -57°; S5-C6-C7-C8 122°; C7-C8-C9-N10 -162°; C6-C14-O15-C16 -79°; C14-O15-C16-C17 176°", "energy_above_the_lowest_kcal_per_mol": 2.91}

CC[C@]1(C)S[C@H](/C=C\c2nnsn2)[C@@](OC(C)=O)(C(C)=O)S1

{"conformer": "1", "shape": "C1-C2-C3-C4 -60°; S5-C6-C7-C8 136°; C7-C8-C9-N10 1°; C6-C14-O15-C16 175°; C14-O15-C16-C17 -178°", "energy_above_the_lowest_kcal_per_mol": 0.00}
{"conformer": "2", "shape": "C1-C2-C3-C4 179°; S5-C6-C7-C8 96°; C7-C8-C9-N10 -179°; C6-C14-O15-C16 175°; C14-O15-C16-C17 -179°", "energy_above_the_lowest_kcal_per_mol": 0.95}
{"conformer": "3", "shape": "C1-C2-C3-C4 62°; S5-C6-C7-C8 132°; C7-C8-C9-N10 7°; C6-C14-O15-C16 172°; C14-O15-C16-C17 -179°", "energy_above_the_lowest_kcal_per_mol": 1.39}
{"conformer": "4", "shape": "C1-C2-C3-C4 -63°; S5-C6-C7-C8 82°; C7-C8-C9-N10 176°; C6-C14-O15-C16 173°; C14-O15-C16-C17 -177°", "energy_above_the_lowest_kcal_per_mol": 3.04}
{"conformer": "5", "shape": "C1-C2-C3-C4 59°; S5-C6-C7-C8 116°; C7-C8-C9-N10 162°; C6-C14-O15-C16 65°; C14-O15-C16-C17 -174°", "energy_above_the_lowest_kcal_per_mol": 3.11}

CC[C@]1(C)S[C@H](CCl)[C@H]1S

{"conformer": "1", "shape": "C1-C2-C3-C4 60°; S5-C6-C7-Cl8 70°; C6-C9-S10-H23 57°", "energy_above_the_lowest_kcal_per_mol": 0.00}
{"conformer": "2", "shape": "C1-C2-C3-C4 60°; S5-C6-C7-Cl8 -57°; C6-C9-S10-H23 58°", "energy_above_the_lowest_kcal_per_mol": 0.44}
{"conformer": "3", "shape": "C1-C2-C3-C4 -179°; S5-C6-C7-Cl8 70°; C6-C9-S10-H23 58°", "energy_above_the_lowest_kcal_per_mol": 0.66}
{"conformer": "4", "shape": "C1-C2-C3-C4 -63°; S5-C6-C7-Cl8 69°; C6-C9-S10-H23 56°", "energy_above_the_lowest_kcal_per_mol": 0.67}
{"conformer": "5", "shape": "C1-C2-C3-C4 -178°; S5-C6-C7-Cl8 -56°; C6-C9-S10-H23 59°", "energy_above_the_lowest_kcal_per_mol": 0.89}

CC[C@]1(C)S[C@H](CCl)[C@@H]1S

{"conformer": "1", "shape": "C1-C2-C3-C4 62°; S5-C6-C7-Cl8 170°; C6-C9-S10-H23 72°", "energy_above_the_lowest_kcal_per_mol": 0.00}
{"conformer": "2", "shape": "C1-C2-C3-C4 62°; S5-C6-C7-Cl8 172°; C6-C9-S10-H23 -56°", "energy_above_the_lowest_kcal_per_mol": 0.31}
{"conformer": "3", "shape": "C1-C2-C3-C4 -57°; S5-C6-C7-Cl8 -178°; C6-C9-S10-H23 75°", "energy_above_the_lowest_kcal_per_mol": 0.44}
{"conformer": "4", "shape": "C1-C2-C3-C4 62°; S5-C6-C7-Cl8 177°; C6-C9-S10-H23 -58°", "energy_above_the_lowest_kcal_per_mol": 0.81}
{"conformer": "5", "shape": "C1-C2-C3-C4 63°; S5-C6-C7-Cl8 69°; C6-C9-S10-H23 160°", "energy_above_the_lowest_kcal_per_mol": 1.05}